**Computed deprotonation enthalpies (isolated molecules, 298.15 K, machine-learned potential, ±0.7 kcal/mol)**

**O=S(=O)(NC1CCCCC1)c1n[nH]cc1CO**

ion formed,atom,deprotonation enthalpy (kcal/mol)
O=S(=O)(NC1CCCCC1)c1n[n-]cc1CO,N,329.8
O=S(=O)([N-]C1CCCCC1)c1n[nH]cc1CO,N,338.0

**O=S(=O)(NC1CCCCCN1)c1c[nH]nn1**

ion formed,atom,deprotonation enthalpy (kcal/mol)
O=S(=O)(NC1CCCCCN1)c1c[n-]nn1,N,319.2
O=S(=O)([N-]C1CCCCCN1)c1c[nH]nn1,N,338.6

**O=S(=O)(NC1CCCNCN1)c1ccccc1**

ion formed,atom,deprotonation enthalpy (kcal/mol)
O=S(=O)([N-]C1CCCNCN1)c1ccccc1,N,337.3
O=S(=O)(NC1CCCNC[N-]1)c1ccccc1,N,365.6
O=S(=O)(NC1CCC[N-]CN1)c1ccccc1,N,375.4

**O=S(=O)(NC1CCCNCNC1)C1CC(F)NCO1**

ion formed,atom,deprotonation enthalpy (kcal/mol)
O=S(=O)([N-]C1CCCNCNC1)C1CC(F)NCO1,N,343.0
O=S(=O)(NC1CCCNCNC1)[C-]1CC(F)NCO1,C,368.0
O=S(=O)(NC1CCC[N-]CNC1)C1CC(F)NCO1,N,374.3

**O=S(=O)(NC1CCCO1)c1ccc2nnncc2c1**

ion formed,atom,deprotonation enthalpy (kcal/mol)
O=S(=O)([N-]C1CCCO1)c1ccc2nnncc2c1,N,326.6

**O=S(=O)(NC1CCCc2ccccc21)C1CCCC1**

ion formed,atom,deprotonation enthalpy (kcal/mol)
O=S(=O)([N-]C1CCCc2ccccc21)C1CCCC1,N,342.4
O=S(=O)(NC1CCCc2ccccc21)[C-]1CCCC1,C,370.1